**Bonds broken and formed, computed (isolated molecules, 298.15 K, bond dissociation enthalpies in kJ/mol, ±3 kJ/mol)**

O=C1CC(c2ccccc2)CN1C1CC1 + CCl → C + O=C1CC(c2ccccc2Cl)CN1C1CC1: ΔH -22 kJ/mol
  broken: H-C in O=C1CC(c2ccccc2)CN1C1CC1 468, C-Cl in CCl 350
  formed: H-C in C 438, C-Cl in O=C1CC(c2ccccc2Cl)CN1C1CC1 402